# Computed bond dissociation enthalpy by substituent (gas phase, 298.15 K, ±0.5 kcal/mol)

substituent: molecule; product; bond dissociation enthalpy (kcal/mol)
acetyl: CC(=O)c1ccc(CO)s1; CC(=O)c1[c]cc(CO)s1 + [H]; 115.1
cyclopropyl: OCc1ccc(C2CC2)s1; OCc1c[c]c(C2CC2)s1 + [H]; 115.2
2-oxopropyl: CC(=O)Cc1ccc(CO)s1; CC(=O)Cc1[c]cc(CO)s1 + [H]; 115.3
aminomethyl: NCc1ccc(CO)s1; NCc1[c]cc(CO)s1 + [H]; 115.3
dimethylphosphino: CP(C)c1ccc(CO)s1; CP(C)c1[c]cc(CO)s1 + [H]; 115.3
H: 2-hydroxymethylthiophene, OCc1cccs1; OCc1c[c]cs1 + [H]; 115.5
chloromethyl: OCc1ccc(CCl)s1; OCc1c[c]c(CCl)s1 + [H]; 115.7
cyanomethyl: N#CCc1ccc(CO)s1; N#CCc1[c]cc(CO)s1 + [H]; 115.7
formyl: O=Cc1ccc(CO)s1; O=Cc1[c]cc(CO)s1 + [H]; 115.8
hydroxy: OCc1ccc(O)s1; OCc1c[c]c(O)s1 + [H]; 116.4
trifluoromethyl: OCc1ccc(C(F)(F)F)s1; OCc1c[c]c(C(F)(F)F)s1 + [H]; 116.9
cyano: N#Cc1ccc(CO)s1; N#Cc1[c]cc(CO)s1 + [H]; 117.0

dimethylamino: CN(C)c1c[nH]c2cc(-c3ccccc3)ccc12; CN(C)c1c[nH]c2cc(-c3ccccc3)c[c]c12 + [H]; 112.3
aminomethyl: NCc1c[nH]c2cc(-c3ccccc3)ccc12; NCc1c[nH]c2cc(-c3ccccc3)c[c]c12 + [H]; 112.5
isopropyl: CC(C)c1c[nH]c2cc(-c3ccccc3)ccc12; CC(C)c1c[nH]c2cc(-c3ccccc3)c[c]c12 + [H]; 112.6
hydroxy: Oc1c[nH]c2cc(-c3ccccc3)ccc12; Oc1c[nH]c2cc(-c3ccccc3)c[c]c12 + [H]; 112.6
ethyl: CCc1c[nH]c2cc(-c3ccccc3)ccc12; CCc1c[nH]c2cc(-c3ccccc3)c[c]c12 + [H]; 112.7
amino: Nc1c[nH]c2cc(-c3ccccc3)ccc12; Nc1c[nH]c2cc(-c3ccccc3)c[c]c12 + [H]; 112.8
methoxy: COc1c[nH]c2cc(-c3ccccc3)ccc12; COc1c[nH]c2cc(-c3ccccc3)c[c]c12 + [H]; 113.8
fluoro: Fc1c[nH]c2cc(-c3ccccc3)ccc12; Fc1c[nH]c2cc(-c3ccccc3)c[c]c12 + [H]; 113.9
ethynyl: C#Cc1c[nH]c2cc(-c3ccccc3)ccc12; C#Cc1c[nH]c2cc(-c3ccccc3)c[c]c12 + [H]; 114.0
formyl: O=Cc1c[nH]c2cc(-c3ccccc3)ccc12; O=Cc1c[nH]c2cc(-c3ccccc3)c[c]c12 + [H]; 114.4
carboxy: O=C(O)c1c[nH]c2cc(-c3ccccc3)ccc12; O=C(O)c1c[nH]c2cc(-c3ccccc3)c[c]c12 + [H]; 114.7
nitro: O=[N+]([O-])c1c[nH]c2cc(-c3ccccc3)ccc12; O=[N+]([O-])c1c[nH]c2cc(-c3ccccc3)c[c]c12 + [H]; 115.0

dimethylamino: C=Cc1cc(N(C)C)[nH]n1; C=CC1=N[N]C(N(C)C)=C1 + [H]; 85.5
amino: C=Cc1cc(N)[nH]n1; C=CC1=N[N]C(N)=C1 + [H]; 88.2
hydroxy: C=Cc1cc(O)[nH]n1; C=CC1=N[N]C(O)=C1 + [H]; 91.3
methoxy: C=Cc1cc(OC)[nH]n1; C=CC1=N[N]C(OC)=C1 + [H]; 92.7
acetamido: C=Cc1cc(NC(C)=O)[nH]n1; C=CC1=N[N]C(NC(C)=O)=C1 + [H]; 93.8
chloro: C=Cc1cc(Cl)[nH]n1; C=CC1=N[N]C(Cl)=C1 + [H]; 98.0
tert-butyl: C=Cc1cc(C(C)(C)C)[nH]n1; C=CC1=N[N]C(C(C)(C)C)=C1 + [H]; 98.2
ethyl: C=Cc1cc(CC)[nH]n1; C=CC1=N[N]C(CC)=C1 + [H]; 98.7
hydroxymethyl: C=Cc1cc(CO)[nH]n1; C=CC1=N[N]C(CO)=C1 + [H]; 100.1
trifluoromethyl: C=Cc1cc(C(F)(F)F)[nH]n1; C=CC1=N[N]C(C(F)(F)F)=C1 + [H]; 102.5
methoxycarbonyl: C=Cc1cc(C(=O)OC)[nH]n1; C=CC1=N[N]C(C(=O)OC)=C1 + [H]; 104.4
carboxy: C=Cc1cc(C(=O)O)[nH]n1; C=CC1=N[N]C(C(=O)O)=C1 + [H]; 104.6